A distorted molecule, calculated positions (Å), relaxed positions (Å), forces (eV/Å, ±0.009) and work on the way back, half of force times distance (eV). Atoms in the order of the SMILES, hydrogens last

CC(C)CC(=O)N(C)Cc1ccc(Cl)cc1

Positions:
C1 -2.589 -3.283 1.683
C2 -1.956 -2.621 0.495
C3 -2.933 -2.651 -0.673
C4 -1.547 -1.170 0.846
C5 -0.651 -0.552 -0.274
O6 -0.099 -1.327 -1.170
N7 -0.483 0.817 -0.309
C8 -0.964 1.715 0.744
C9 0.237 1.411 -1.332
C10 1.690 1.680 -1.004
C11 2.167 2.982 -0.906
C12 3.478 3.182 -0.545
C13 4.334 2.212 -0.210
Cl14 5.923 2.561 0.314
C15 3.857 0.929 -0.232
C16 2.582 0.676 -0.585
H17 -1.849 -3.243 2.520
H18 -2.812 -4.307 1.531
H19 -3.408 -2.687 2.101
H20 -1.041 -3.124 0.115
H21 -3.849 -2.190 -0.345
H22 -3.112 -3.643 -0.944
H23 -2.556 -2.270 -1.544
H24 -0.873 -1.118 1.603
H25 -2.486 -0.631 0.931
H26 -1.330 1.155 1.574
H27 -1.770 2.360 0.423
H28 -0.087 2.317 1.117
H29 0.355 0.689 -2.210
H30 -0.211 2.358 -1.649
H31 1.506 3.822 -1.222
H32 3.876 4.311 -0.458
H33 4.424 0.112 0.122
H34 2.206 -0.393 -0.645

Relaxed positions:
C1 -2.514 -3.268 1.726
C2 -1.933 -2.619 0.475
C3 -2.933 -2.673 -0.673
C4 -1.528 -1.181 0.777
C5 -0.678 -0.568 -0.323
O6 -0.159 -1.262 -1.188
N7 -0.510 0.784 -0.307
C8 -0.928 1.667 0.762
C9 0.267 1.407 -1.368
C10 1.685 1.705 -0.951
C11 2.162 3.010 -0.900
C12 3.471 3.281 -0.509
C13 4.298 2.225 -0.163
Cl14 5.928 2.546 0.329
C15 3.845 0.911 -0.202
C16 2.539 0.656 -0.598
H17 -1.793 -3.275 2.544
H18 -2.807 -4.298 1.525
H19 -3.402 -2.731 2.066
H20 -1.035 -3.160 0.176
H21 -3.848 -2.140 -0.405
H22 -3.204 -3.705 -0.899
H23 -2.518 -2.227 -1.574
H24 -0.951 -1.144 1.706
H25 -2.425 -0.578 0.942
H26 -1.296 1.106 1.612
H27 -1.712 2.346 0.420
H28 -0.076 2.263 1.093
H29 0.256 0.725 -2.214
H30 -0.235 2.333 -1.655
H31 1.510 3.830 -1.173
H32 3.842 4.293 -0.469
H33 4.511 0.105 0.066
H34 2.173 -0.360 -0.646

Forces:
C1 1.669 1.184 1.924
C2 0.947 0.384 -1.190
C3 -0.136 0.035 2.195
C4 -0.908 -0.475 -4.155
C5 0.769 -2.153 -3.125
O6 -1.730 3.017 3.205
N7 -1.633 -1.705 1.804
C8 1.428 0.139 0.139
C9 2.498 -0.399 -3.135
C10 0.250 0.688 1.288
C11 -1.186 0.012 -1.038
C12 0.702 5.923 0.008
C13 0.633 -0.877 0.418
Cl14 0.408 0.061 0.072
C15 0.744 -0.720 0.617
C16 -2.782 -2.036 -1.318
H17 -0.354 -0.279 -0.441
H18 -0.611 -0.814 -0.241
H19 -0.327 -0.360 -0.482
H20 -0.470 0.039 0.695
H21 -0.547 0.275 -0.277
H22 -0.640 -1.787 -0.014
H23 0.954 1.690 -1.949
H24 1.193 0.026 3.199
H25 0.240 0.533 0.579
H26 -0.147 -0.422 0.481
H27 -0.015 0.247 -0.387
H28 -0.936 -0.384 -0.434
H29 -0.988 0.866 1.019
H30 -0.174 -0.236 -0.032
H31 0.719 -0.609 0.481
H32 -0.961 -2.659 -0.309
H33 0.840 -0.600 0.139
H34 0.554 1.398 0.264

Work:
C1 0.113
C2 0.023
C3 0.000
C4 0.137
C5 0.083
O6 0.121
N7 0.052
C8 0.024
C9 0.095
C10 0.042
C11 0.000
C12 0.291
C13 -0.007
Cl14 0.001
C15 0.011
C16 0.089
H17 -0.011
H18 -0.004
H19 0.015
H20 0.019
H21 0.015
H22 0.085
H23 0.084
H24 0.118
H25 0.025
H26 0.017
H27 -0.002
H28 0.010
H29 0.062
H30 0.005
H31 0.011
H32 0.042
H33 0.035
H34 0.014

Sum of the work: 1.614 eV. Energy above the relaxed shape: 1.655 eV